Calculated acidities (gas phase, 298.15 K, machine-learned potential, ±0.5 kcal/mol):

COc1nc(N)cs1

| ion formed | atom | deprotonation enthalpy (kcal/mol) |
| --- | --- | --- |
| COc1nc([NH-])cs1 | N | 367.4 |

COc1nc(O)cs1

| ion formed | atom | deprotonation enthalpy (kcal/mol) |
| --- | --- | --- |
| COc1nc([O-])cs1 | O | 346.9 |

CS(=O)(=O)c1cscn1

| ion formed | atom | deprotonation enthalpy (kcal/mol) |
| --- | --- | --- |
| [CH2-]S(=O)(=O)c1cscn1 | C | 359.5 |